## Calculated reaction energies (isolated molecules, 298.15 K, from a machine-learned potential, ±0.6 kcal/mol)

reaction,heat of reaction (kcal/mol)
C=CCC=NCC(C)=O + [H][H] -> C=CCCNCC(C)=O,-21.2
C=CCC=NCC(C)=O + Cl -> CC(=O)CN=CCC(C)Cl,-17.8
C=CCC=NCC(C)=O + BrBr -> CC(=O)CN=CCC(Br)CBr,-30.4
C=CCC=NCC(C)=O + [H][H] -> CCCC=NCC(C)=O,-30.8